Calculated vibrations (gas phase, harmonic)

CN[C@H]1CC[C@H]1S(N)(=O)=O, C5H12N2O2S

Harmonic vibrations (cm^-1): 88, 96, 143, 153, 205, 218, 243, 302, 338, 377, 453, 475, 486, 518, 568, 669, 714, 737, 767, 858, 882, 893, 954, 982, 1017, 1055, 1068, 1094, 1129, 1148, 1181, 1192, 1207, 1213, 1244, 1268, 1274, 1289, 1325, 1377, 1407, 1461, 1482, 1484, 1504, 1505, 1525, 1591, 2979, 2988, 3072, 3082, 3084, 3104, 3129, 3133, 3144, 3441, 3507, 3624
Zero-point energy: 116.4 kcal/mol
Entropy at 298.15 K (vibrations below 60 cm^-1 counted as 60): 414.8 J/(mol K)
Rotational constants (GHz): 1.871, 0.975, 0.782

CCOC(=O)[C@H](O)N(C)C, C6H13NO3

Harmonic vibrations (cm^-1): 36, 64, 86, 107, 177, 210, 232, 239, 256, 278, 342, 378, 389, 418, 446, 491, 631, 682, 773, 830, 886, 897, 951, 1048, 1074, 1082, 1095, 1119, 1128, 1191, 1206, 1223, 1255, 1299, 1317, 1341, 1396, 1404, 1427, 1444, 1467, 1479, 1490, 1496, 1502, 1505, 1514, 1516, 1529, 1776, 2994, 2996, 3052, 3079, 3085, 3086, 3088, 3124, 3127, 3131, 3134, 3156, 3745
Zero-point energy: 124.3 kcal/mol
Entropy at 298.15 K (vibrations below 60 cm^-1 counted as 60): 442.9 J/(mol K)
Rotational constants (GHz): 2.242, 0.832, 0.749

C#Cc1ccc(C2CC2)cn1, C10H9N

Harmonic vibrations (cm^-1): 53, 91, 122, 190, 201, 319, 341, 407, 475, 483, 540, 566, 638, 656, 664, 670, 772, 790, 830, 832, 855, 914, 925, 960, 987, 1041, 1053, 1071, 1077, 1133, 1149, 1200, 1206, 1239, 1256, 1281, 1318, 1383, 1440, 1477, 1512, 1524, 1600, 1643, 2170, 3145, 3148, 3159, 3173, 3178, 3211, 3232, 3245, 3464
Zero-point energy: 100.1 kcal/mol
Entropy at 298.15 K (vibrations below 60 cm^-1 counted as 60): 400.8 J/(mol K)
Rotational constants (GHz): 4.236, 0.567, 0.520

CC(C)(C)CNC(=O)Cc1ccc(F)cc1, C13H18FNO

Harmonic vibrations (cm^-1): 12, 29, 38, 57, 69, 80, 165, 216, 246, 264, 272, 283, 294, 299, 342, 364, 372, 403, 419, 420, 424, 469, 502, 541, 556, 627, 647, 662, 733, 760, 791, 835, 843, 865, 876, 928, 941, 952, 954, 960, 960, 979, 979, 1035, 1052, 1085, 1110, 1121, 1178, 1198, 1230, 1241, 1254, 1267, 1278, 1295, 1319, 1325, 1338, 1343, 1391, 1402, 1404, 1432, 1448, 1469, 1479, 1484, 1490, 1494, 1512, 1515, 1525, 1553, 1568, 1641, 1659, 1741, 3019, 3025, 3031, 3038, 3064, 3093, 3100, 3101, 3104, 3108, 3113, 3114, 3116, 3179, 3181, 3215, 3217, 3636
Zero-point energy: 181.2 kcal/mol
Entropy at 298.15 K (vibrations below 60 cm^-1 counted as 60): 538.5 J/(mol K)
Rotational constants (GHz): 0.816, 0.293, 0.246

C=C[C@H]1N[C@@H]2CC[C@H](C#N)C[C@@]2(OC(F)(F)F)CN1C=C, C14H18F3N3O

Harmonic vibrations (cm^-1): 49, 54, 63, 76, 81, 112, 127, 147, 167, 179, 190, 198, 216, 240, 274, 300, 324, 342, 365, 377, 392, 414, 447, 475, 492, 525, 536, 544, 585, 587, 604, 615, 632, 695, 705, 714, 723, 778, 803, 805, 835, 854, 881, 892, 924, 943, 960, 969, 987, 992, 1010, 1026, 1030, 1048, 1080, 1098, 1110, 1122, 1150, 1156, 1159, 1183, 1189, 1194, 1221, 1251, 1260, 1274, 1289, 1308, 1314, 1317, 1320, 1336, 1345, 1357, 1376, 1380, 1391, 1394, 1404, 1414, 1434, 1452, 1470, 1485, 1496, 1501, 1508, 1512, 1679, 1693, 2291, 2978, 3020, 3036, 3040, 3051, 3055, 3064, 3102, 3106, 3110, 3125, 3149, 3161, 3162, 3176, 3244, 3265, 3510
Zero-point energy: 198.1 kcal/mol
Entropy at 298.15 K (vibrations below 60 cm^-1 counted as 60): 585.3 J/(mol K)
Rotational constants (GHz): 0.477, 0.296, 0.220

C=C[C@H]1N[C@@H]2CC[C@@H](C#N)C[C@@]2(OC(F)(F)F)CN1C=C, C14H18F3N3O

Harmonic vibrations (cm^-1): 34, 50, 64, 69, 106, 110, 118, 140, 158, 182, 189, 204, 212, 234, 271, 293, 305, 337, 351, 373, 388, 426, 455, 473, 491, 522, 540, 542, 552, 565, 599, 616, 632, 683, 700, 702, 707, 768, 808, 809, 828, 870, 885, 895, 926, 953, 959, 968, 986, 1000, 1007, 1025, 1032, 1041, 1092, 1099, 1106, 1130, 1148, 1156, 1163, 1178, 1193, 1213, 1232, 1254, 1262, 1278, 1285, 1308, 1311, 1317, 1322, 1336, 1342, 1362, 1373, 1377, 1381, 1393, 1402, 1414, 1437, 1448, 1473, 1490, 1497, 1502, 1506, 1513, 1680, 1692, 2292, 2979, 3022, 3038, 3051, 3052, 3053, 3067, 3098, 3102, 3109, 3126, 3150, 3163, 3165, 3174, 3244, 3266, 3512
Zero-point energy: 198.0 kcal/mol
Entropy at 298.15 K (vibrations below 60 cm^-1 counted as 60): 588.2 J/(mol K)
Rotational constants (GHz): 0.444, 0.259, 0.200